## Computed bond strengths (gas phase, 298.15 K, ±0.6 kcal/mol)

### CS(=O)(=O)C1CC(=O)N(C(=O)O)C1

bond: radicals formed, bond dissociation enthalpy (kcal/mol)
O-H: CS(=O)(=O)C1CC(=O)N(C([O])=O)C1 + [H], 115.4
C-O: CS(=O)(=O)C1CC(=O)N([C]=O)C1 + [OH], 113.9
C-N: CS(=O)(=O)C1C[N]C(=O)C1 + O=[C]O, 105.4
C-H: [CH2]S(=O)(=O)C1CC(=O)N(C(=O)O)C1 + [H], 104.9
C-H: CS(=O)(=O)[C]1CC(=O)N(C(=O)O)C1 + [H], 98.3
C-H: CS(=O)(=O)C1[CH]N(C(=O)O)C(=O)C1 + [H], 94.4
C-H: CS(=O)(=O)C1[CH]C(=O)N(C(=O)O)C1 + [H], 94.0
C-S: [CH3] + O=C(O)N1CC([S](=O)=O)CC1=O, 72.8
C-S: C[S](=O)=O + O=C(O)N1C[CH]CC1=O, 67.4

### CS(=O)(=O)C1CC(=O)N(C2CC2)C1

C-H: CS(=O)(=O)C1CC(=O)N(C2[CH]C2)C1 + [H], 109.3
C-H: [CH2]S(=O)(=O)C1CC(=O)N(C2CC2)C1 + [H], 104.4
C-N: CS(=O)(=O)C1C[N]C(=O)C1 + [CH]1CC1, 103.7
C-H: CS(=O)(=O)C1CC(=O)N([C]2CC2)C1 + [H], 101.8
C-H: CS(=O)(=O)[C]1CC(=O)N(C2CC2)C1 + [H], 98.4
C-H: CS(=O)(=O)C1[CH]C(=O)N(C2CC2)C1 + [H], 95.4
C-H: CS(=O)(=O)C1[CH]N(C2CC2)C(=O)C1 + [H], 91.4
C-S: [CH3] + O=C1CC([S](=O)=O)CN1C1CC1, 72.1
C-S: C[S](=O)=O + O=C1C[CH]CN1C1CC1, 70.0

### CS(=O)(=O)C1CC(=O)N(Cc2ccccc2)C1

C-H: CS(=O)(=O)C1CC(=O)N(Cc2[c]cccc2)C1 + [H], 113.8
C-H: CS(=O)(=O)C1CC(=O)N(Cc2cc[c]cc2)C1 + [H], 113.0
C-H: CS(=O)(=O)C1CC(=O)N(Cc2c[c]ccc2)C1 + [H], 112.8
C-H: [CH2]S(=O)(=O)C1CC(=O)N(Cc2ccccc2)C1 + [H], 104.5
C-H: CS(=O)(=O)[C]1CC(=O)N(Cc2ccccc2)C1 + [H], 99.3
C-C: [CH2]N1CC(S(C)(=O)=O)CC1=O + [c]1ccccc1, 97.7
C-H: CS(=O)(=O)C1[CH]C(=O)N(Cc2ccccc2)C1 + [H], 94.7
C-H: CS(=O)(=O)C1[CH]N(Cc2ccccc2)C(=O)C1 + [H], 90.8
C-H: CS(=O)(=O)C1CC(=O)N([CH]c2ccccc2)C1 + [H], 89.1
C-N: CS(=O)(=O)C1C[N]C(=O)C1 + [CH2]c1ccccc1, 85.6
C-S: [CH3] + O=C1CC([S](=O)=O)CN1Cc1ccccc1, 73.7
C-S: C[S](=O)=O + O=C1C[CH]CN1Cc1ccccc1, 71.0

### CS(=O)(=O)C1CC(=O)N(Cl)C1

C-H: [CH2]S(=O)(=O)C1CC(=O)N(Cl)C1 + [H], 104.7
C-H: CS(=O)(=O)[C]1CC(=O)N(Cl)C1 + [H], 98.9
C-H: CS(=O)(=O)C1[CH]C(=O)N(Cl)C1 + [H], 94.7
C-H: CS(=O)(=O)C1[CH]N(Cl)C(=O)C1 + [H], 93.0
C-S: [CH3] + O=C1CC([S](=O)=O)CN1Cl, 72.8
C-S: C[S](=O)=O + O=C1C[CH]CN1Cl, 69.1
Cl-N: CS(=O)(=O)C1C[N]C(=O)C1 + [Cl], 63.3

### CS(=O)(=O)C1CC(=O)N(N)C1

C-H: [CH2]S(=O)(=O)C1CC(=O)N(N)C1 + [H], 105.0
C-H: CS(=O)(=O)[C]1CC(=O)N(N)C1 + [H], 98.2
C-H: CS(=O)(=O)C1[CH]C(=O)N(N)C1 + [H], 95.6
C-H: CS(=O)(=O)C1[CH]N(N)C(=O)C1 + [H], 91.7
N-H: CS(=O)(=O)C1CC(=O)N([NH])C1 + [H], 82.8
N-N: CS(=O)(=O)C1C[N]C(=O)C1 + [NH2], 76.0
C-S: [CH3] + NN1CC([S](=O)=O)CC1=O, 72.0
C-S: C[S](=O)=O + NN1C[CH]CC1=O, 69.3

### CS(=O)(=O)C1CC(=O)N(S(C)(=O)=O)C1

C-H: [CH2]S(=O)(=O)N1CC(S(C)(=O)=O)CC1=O + [H], 104.8
C-H: [CH2]S(=O)(=O)C1CC(=O)N(S(C)(=O)=O)C1 + [H], 104.8
C-H: CS(=O)(=O)[C]1CC(=O)N(S(C)(=O)=O)C1 + [H], 99.0
C-H: CS(=O)(=O)C1[CH]C(=O)N(S(C)(=O)=O)C1 + [H], 94.4
C-H: CS(=O)(=O)C1[CH]N(S(C)(=O)=O)C(=O)C1 + [H], 92.8
C-S: CS(=O)(=O)C1CC(=O)N([S](=O)=O)C1 + [CH3], 79.0
N-S: CS(=O)(=O)C1C[N]C(=O)C1 + C[S](=O)=O, 77.0
C-S: [CH3] + CS(=O)(=O)N1CC([S](=O)=O)CC1=O, 72.8
C-S: C[S](=O)=O + CS(=O)(=O)N1C[CH]CC1=O, 69.0

### CS(=O)(=O)C1CC(=O)N(S)C1

C-H: [CH2]S(=O)(=O)C1CC(=O)N(S)C1 + [H], 105.0
C-H: CS(=O)(=O)[C]1CC(=O)N(S)C1 + [H], 98.0
C-H: CS(=O)(=O)C1[CH]C(=O)N(S)C1 + [H], 94.8
C-H: CS(=O)(=O)C1[CH]N(S)C(=O)C1 + [H], 92.6
S-H: CS(=O)(=O)C1CC(=O)N([S])C1 + [H], 75.2
C-S: [CH3] + O=C1CC([S](=O)=O)CN1S, 73.0
N-S: CS(=O)(=O)C1C[N]C(=O)C1 + [SH], 70.8
C-S: C[S](=O)=O + O=C1C[CH]CN1S, 69.0

### CS(=O)(=O)C1CC(=O)N(c2ccccc2)C1

C-H: CS(=O)(=O)C1CC(=O)N(c2cc[c]cc2)C1 + [H], 113.6
C-H: CS(=O)(=O)C1CC(=O)N(c2[c]cccc2)C1 + [H], 113.0
C-H: CS(=O)(=O)C1CC(=O)N(c2c[c]ccc2)C1 + [H], 112.8
C-N: CS(=O)(=O)C1C[N]C(=O)C1 + [c]1ccccc1, 109.4
C-H: [CH2]S(=O)(=O)C1CC(=O)N(c2ccccc2)C1 + [H], 104.7
C-H: CS(=O)(=O)[C]1CC(=O)N(c2ccccc2)C1 + [H], 98.7
C-H: CS(=O)(=O)C1[CH]C(=O)N(c2ccccc2)C1 + [H], 94.1
C-H: CS(=O)(=O)C1[CH]N(c2ccccc2)C(=O)C1 + [H], 91.8
C-S: [CH3] + O=C1CC([S](=O)=O)CN1c1ccccc1, 72.9
C-S: C[S](=O)=O + O=C1C[CH]CN1c1ccccc1, 69.8